## Deprotonation enthalpies of COC(=O)c1cc(C#N)n[nH]1, calculated (gas phase, 298.15 K, machine-learned potential, ±0.5 kcal/mol)

ion formed,atom,deprotonation enthalpy (kcal/mol)
COC(=O)c1cc(C#N)n[n-]1,N,327.8